# Bonds broken and formed, computed (gas phase, 298.15 K, bond dissociation enthalpies in kJ/mol, machine-learned potential, ±2 kJ/mol)

C=CC(=C)c1ccncc1 + Cl -> C=CC(=C)c1ccncc1Cl + [H][H]
Broken: C-H in C=CC(=C)c1ccncc1 475.9, Cl-H in Cl 431.1
Formed: C-Cl in C=CC(=C)c1ccncc1Cl 406.2, H-H in [H][H] 435.4
ΔH = 907.0 - 841.6 = 65.4 kJ/mol